**Computed reaction enthalpies from bond strengths (gas phase, 298.15 K, bond dissociation enthalpies in kcal/mol, machine-learned potential, ±0.5 kcal/mol)**

C#Cc1ccc(Cl)nn1 + hydrogen sulfide (S) → mercaptoacetylene (C#CS) + Clc1cccnn1: ΔH 8.2 kcal/mol
  broken: C-C in C#Cc1ccc(Cl)nn1 134.5, S-H in hydrogen sulfide (S) 90.9
  formed: C-S in mercaptoacetylene (C#CS) 107.5, C-H in Clc1cccnn1 109.7

COC1CC(=O)N(OC)C1 + hydrogen sulfide (S) → COC1CC(=O)N(S)C1 + methanol (CO): ΔH -23.6 kcal/mol
  broken: N-O in COC1CC(=O)N(OC)C1 59.6, S-H in hydrogen sulfide (S) 90.9
  formed: N-S in COC1CC(=O)N(S)C1 69.4, O-H in methanol (CO) 104.7